Calculated effects of one substituent (gas phase, 298.15 K, from a machine-learned potential, ±0.02 eV):

Bond dissociation enthalpy:

substituent       molecule              product                        bond dissociation enthalpy (eV)
fluoro            FCOCC1CC1             [O]CF + [CH2]C1CC1             3.540
acetoxy           CC(=O)OCOCC1CC1       CC(=O)OC[O] + [CH2]C1CC1       3.559
hydroxy           OCOCC1CC1             [O]CO + [CH2]C1CC1             3.560
methylthio        CSCOCC1CC1            CSC[O] + [CH2]C1CC1            3.563
dimethylamino     CN(C)COCC1CC1         CN(C)C[O] + [CH2]C1CC1         3.568
cyclopropyl       C1CC1COCC1CC1         [CH2]C1CC1 + [O]CC1CC1         3.571
amino             NCOCC1CC1             NC[O] + [CH2]C1CC1             3.573
tert-butyl        CC(C)(C)COCC1CC1      CC(C)(C)C[O] + [CH2]C1CC1      3.579
acetyl            CC(=O)COCC1CC1        CC(=O)C[O] + [CH2]C1CC1        3.579
methoxy           COCOCC1CC1            COC[O] + [CH2]C1CC1            3.581
H                 COCC1CC1              C[O] + [CH2]C1CC1              3.591
isopropyl         CC(C)COCC1CC1         CC(C)C[O] + [CH2]C1CC1         3.593
ethyl             CCCOCC1CC1            CCC[O] + [CH2]C1CC1            3.598
methyl            CCOCC1CC1             CC[O] + [CH2]C1CC1             3.601
benzyl            c1ccc(CCOCC2CC2)cc1   [O]CCc1ccccc1 + [CH2]C1CC1     3.606
carbamoyl         NC(=O)COCC1CC1        NC(=O)C[O] + [CH2]C1CC1        3.608
vinyl             C=CCOCC1CC1           C=CC[O] + [CH2]C1CC1           3.613
aminomethyl       NCCOCC1CC1            NCC[O] + [CH2]C1CC1            3.615
mercapto          SCOCC1CC1             [O]CS + [CH2]C1CC1             3.616
phenyl            c1ccc(COCC2CC2)cc1    [O]Cc1ccccc1 + [CH2]C1CC1      3.619
4-methylphenyl    Cc1ccc(COCC2CC2)cc1   Cc1ccc(C[O])cc1 + [CH2]C1CC1   3.620
formyl            O=CCOCC1CC1           [O]CC=O + [CH2]C1CC1           3.622
chloro            ClCOCC1CC1            [O]CCl + [CH2]C1CC1            3.634
hydroxymethyl     OCCOCC1CC1            [O]CCO + [CH2]C1CC1            3.635
trifluoromethyl   FC(F)(F)COCC1CC1      [O]CC(F)(F)F + [CH2]C1CC1      3.644
trifluoromethoxy  FC(F)(F)OCOCC1CC1     [O]COC(F)(F)F + [CH2]C1CC1     3.646
bromo             BrCOCC1CC1            [O]CBr + [CH2]C1CC1            3.654
carboxy           O=C(O)COCC1CC1        [O]CC(=O)O + [CH2]C1CC1        3.662
ethynyl           C#CCOCC1CC1           C#CC[O] + [CH2]C1CC1           3.663
methoxycarbonyl   COC(=O)COCC1CC1       COC(=O)C[O] + [CH2]C1CC1       3.671
nitro             O=[N+]([O-])COCC1CC1  [O]C[N+](=O)[O-] + [CH2]C1CC1  3.697
cyano             N#CCOCC1CC1           N#CC[O] + [CH2]C1CC1           3.745
methylsulfonyl    CS(=O)(=O)COCC1CC1    CS(=O)(=O)C[O] + [CH2]C1CC1    3.755

substituent      molecule                       product                                bond dissociation enthalpy (eV)
dimethylamino    COc1cc2ccc(N(C)C)cc2o1         COc1cc2[c]cc(N(C)C)cc2o1 + [H]         4.899
tert-butyl       COc1cc2ccc(C(C)(C)C)cc2o1      COc1cc2[c]cc(C(C)(C)C)cc2o1 + [H]      4.903
isopropyl        COc1cc2ccc(C(C)C)cc2o1         COc1cc2[c]cc(C(C)C)cc2o1 + [H]         4.909
ethyl            CCc1ccc2cc(OC)oc2c1            CCc1c[c]c2cc(OC)oc2c1 + [H]            4.910
methyl           COc1cc2ccc(C)cc2o1             COc1cc2[c]cc(C)cc2o1 + [H]             4.911
benzyl           COc1cc2ccc(Cc3ccccc3)cc2o1     COc1cc2[c]cc(Cc3ccccc3)cc2o1 + [H]     4.911
aminomethyl      COc1cc2ccc(CN)cc2o1            COc1cc2[c]cc(CN)cc2o1 + [H]            4.911
amino            COc1cc2ccc(N)cc2o1             COc1cc2[c]cc(N)cc2o1 + [H]             4.911
cyclopropyl      COc1cc2ccc(C3CC3)cc2o1         COc1cc2[c]cc(C3CC3)cc2o1 + [H]         4.911
methylthio       COc1cc2ccc(SC)cc2o1            COc1cc2[c]cc(SC)cc2o1 + [H]            4.912
hydroxymethyl    COc1cc2ccc(CO)cc2o1            COc1cc2[c]cc(CO)cc2o1 + [H]            4.915
methoxy          COc1ccc2cc(OC)oc2c1            COc1c[c]c2cc(OC)oc2c1 + [H]            4.915
mercapto         COc1cc2ccc(S)cc2o1             COc1cc2[c]cc(S)cc2o1 + [H]             4.915
H                COc1cc2ccccc2o1                COc1cc2[c]cccc2o1 + [H]                4.916
phenyl           COc1cc2ccc(-c3ccccc3)cc2o1     COc1cc2[c]cc(-c3ccccc3)cc2o1 + [H]     4.916
vinyl            C=Cc1ccc2cc(OC)oc2c1           C=Cc1c[c]c2cc(OC)oc2c1 + [H]           4.918
hydroxy          COc1cc2ccc(O)cc2o1             COc1cc2[c]cc(O)cc2o1 + [H]             4.921
acetamido        COc1cc2ccc(NC(C)=O)cc2o1       COc1cc2[c]cc(NC(C)=O)cc2o1 + [H]       4.923
acetyl           COc1cc2ccc(C(C)=O)cc2o1        COc1cc2[c]cc(C(C)=O)cc2o1 + [H]        4.924
bromo            COc1cc2ccc(Br)cc2o1            COc1cc2[c]cc(Br)cc2o1 + [H]            4.924
carbamoyl        COc1cc2ccc(C(N)=O)cc2o1        COc1cc2[c]cc(C(N)=O)cc2o1 + [H]        4.927
chloro           COc1cc2ccc(Cl)cc2o1            COc1cc2[c]cc(Cl)cc2o1 + [H]            4.928
ethynyl          C#Cc1ccc2cc(OC)oc2c1           C#Cc1c[c]c2cc(OC)oc2c1 + [H]           4.928
acetoxy          COc1cc2ccc(OC(C)=O)cc2o1       COc1cc2[c]cc(OC(C)=O)cc2o1 + [H]       4.932
methoxycarbonyl  COC(=O)c1ccc2cc(OC)oc2c1       COC(=O)c1c[c]c2cc(OC)oc2c1 + [H]       4.932
fluoro           COc1cc2ccc(F)cc2o1             COc1cc2[c]cc(F)cc2o1 + [H]             4.933
formyl           COc1cc2ccc(C=O)cc2o1           COc1cc2[c]cc(C=O)cc2o1 + [H]           4.935
carboxy          COc1cc2ccc(C(=O)O)cc2o1        COc1cc2[c]cc(C(=O)O)cc2o1 + [H]        4.936
methylsulfonyl   COc1cc2ccc(S(C)(=O)=O)cc2o1    COc1cc2[c]cc(S(C)(=O)=O)cc2o1 + [H]    4.941
trifluoromethyl  COc1cc2ccc(C(F)(F)F)cc2o1      COc1cc2[c]cc(C(F)(F)F)cc2o1 + [H]      4.944
cyano            COc1cc2ccc(C#N)cc2o1           COc1cc2[c]cc(C#N)cc2o1 + [H]           4.947
nitro            COc1cc2ccc([N+](=O)[O-])cc2o1  COc1cc2[c]cc([N+](=O)[O-])cc2o1 + [H]  4.953

Deprotonation enthalpy:

substituent      molecule                   product                       deprotonation enthalpy (eV)
carboxy          CSC(N)C(=O)NCC(=O)O        CS[C-](N)C(=O)NCC(=O)O        14.956
methylsulfonyl   CSC(N)C(=O)NCS(C)(=O)=O    CS[C-](N)C(=O)NCS(C)(=O)=O    15.209
nitro            CSC(N)C(=O)NC[N+](=O)[O-]  CS[C-](N)C(=O)NC[N+](=O)[O-]  15.234
cyano            CSC(N)C(=O)NCC#N           CS[C-](N)C(=O)NCC#N           15.288
chloro           CSC(N)C(=O)NCCl            CS[C-](N)C(=O)NCCl            15.341
carbamoyl        CSC(N)C(=O)NCC(N)=O        CS[C-](N)C(=O)NCC(N)=O        15.398
fluoro           CSC(N)C(=O)NCF             CS[C-](N)C(=O)NCF             15.427
hydroxymethyl    CSC(N)C(=O)NCCO            CS[C-](N)C(=O)NCCO            15.429
trifluoromethyl  CSC(N)C(=O)NCC(F)(F)F      CS[C-](N)C(=O)NCC(F)(F)F      15.456
acetamido        CSC(N)C(=O)NCNC(C)=O       CS[C-](N)C(=O)NCNC(C)=O       15.471
acetyl           CSC(N)C(=O)NCC(C)=O        CS[C-](N)C(=O)NCC(C)=O        15.484
hydroxy          CSC(N)C(=O)NCO             CS[C-](N)C(=O)NCO             15.484
mercapto         CSC(N)C(=O)NCS             CS[C-](N)C(=O)NCS             15.510
methylthio       CSCNC(=O)C(N)SC            CSCNC(=O)[C-](N)SC            15.557
acetoxy          CSC(N)C(=O)NCOC(C)=O       CS[C-](N)C(=O)NCOC(C)=O       15.566
methoxy          COCNC(=O)C(N)SC            COCNC(=O)[C-](N)SC            15.579
aminomethyl      CSC(N)C(=O)NCCN            CS[C-](N)C(=O)NCCN            15.630
formyl           CSC(N)C(=O)NCC=O           CS[C-](N)C(=O)NCC=O           15.661
amino            CSC(N)C(=O)NCN             CS[C-](N)C(=O)NCN             15.673
ethynyl          C#CCNC(=O)C(N)SC           C#CCNC(=O)[C-](N)SC           15.677
phenyl           CSC(N)C(=O)NCc1ccccc1      CS[C-](N)C(=O)NCc1ccccc1      15.686
dimethylamino    CSC(N)C(=O)NCN(C)C         CS[C-](N)C(=O)NCN(C)C         15.689
benzyl           CSC(N)C(=O)NCCc1ccccc1     CS[C-](N)C(=O)NCCc1ccccc1     15.702
methoxycarbonyl  COC(=O)CNC(=O)C(N)SC       COC(=O)CNC(=O)[C-](N)SC       15.769
vinyl            C=CCNC(=O)C(N)SC           C=CCNC(=O)[C-](N)SC           15.776
cyclopropyl      CSC(N)C(=O)NCC1CC1         CS[C-](N)C(=O)NCC1CC1         15.793
tert-butyl       CSC(N)C(=O)NCC(C)(C)C      CS[C-](N)C(=O)NCC(C)(C)C      15.796
ethyl            CCCNC(=O)C(N)SC            CCCNC(=O)[C-](N)SC            15.832
methyl           CCNC(=O)C(N)SC             CCNC(=O)[C-](N)SC             15.835
isopropyl        CSC(N)C(=O)NCC(C)C         CS[C-](N)C(=O)NCC(C)C         15.844
H                CNC(=O)C(N)SC              CNC(=O)[C-](N)SC              15.860